Conformers of C=CC1([C@@H](O)S(C)(=O)=O)CCCC1, computed (gas phase, atoms numbered as in the SMILES, hydrogens last, machine-learned potential, ±0.1 kcal/mol)

conformer: shape, energy above the lowest (kcal/mol)
- 1: C1-C2-C3-C4 101°; C2-C3-C4-O5 -59°; C3-C4-O5-H18 50°; C3-C4-S6-C7 177°, 0.00
- 2: C1-C2-C3-C4 -135°; C2-C3-C4-O5 -52°; C3-C4-O5-H18 177°; C3-C4-S6-C7 -57°; hydrogen bond O5-H···O8 2.23 Å, 0.47
- 3: C1-C2-C3-C4 138°; C2-C3-C4-O5 -175°; C3-C4-O5-H18 172°; C3-C4-S6-C7 -46°; hydrogen bond O5-H···O8 2.15 Å, 1.33
- 4: C1-C2-C3-C4 -125°; C2-C3-C4-O5 -64°; C3-C4-O5-H18 80°; C3-C4-S6-C7 163°; hydrogen bond O5-H···O9 2.22 Å, 1.62
- 5: C1-C2-C3-C4 77°; C2-C3-C4-O5 -62°; C3-C4-O5-H18 -180°; C3-C4-S6-C7 -62°; hydrogen bond O5-H···O8 2.27 Å, 2.32